## Electron affinities of radicals (calculated, gas phase, 298.15 K, ±1.9 kJ/mol)

radical,anion,electron affinity (kJ/mol)
C1=C(c2ccccc2)[N]N=C1Oc1ccccc1,c1ccc(Oc2cc(-c3ccccc3)[n-]n2)cc1,292.5
[NH]C(=O)CC(N)CF,[NH-]C(=O)CC(N)CF,313.0
NC(=O)[CH]C(N)CF,NC(=O)[CH-]C(N)CF,186.1